## Proton affinities of CCc1nc2ccc(C(=O)O)cc2[nH]1 (computed, gas phase, 298.15 K, from a machine-learned potential, ±2 kJ/mol)

ion formed: atom | proton affinity (kJ/mol)
CCc1[nH]c2cc(C(=O)O)ccc2[nH+]1: N | 959.1
CCc1nc2ccc(C(O)=[OH+])cc2[nH]1: O | 861.6